Proton affinities, computed (isolated molecules, 298.15 K, machine-learned potential, ±0.02 eV)

c1cc2nnoc2cn1

ion formed	atom	proton affinity (eV)
c1cc2nnoc2c[nH+]1	N	9.115
c1cc2[nH+]noc2cn1	N	8.117
c1cc2n[nH+]oc2cn1	N	7.828

CC(=O)Nc1ccc2nc(O)[nH]c2c1

ion formed	atom	proton affinity (eV)
CC(=O)Nc1ccc2[nH+]c(O)[nH]c2c1	N	9.757
CC(=[OH+])Nc1ccc2nc(O)[nH]c2c1	O	9.458

NC(=O)CC=NCC(=O)O

ion formed	atom	proton affinity (eV)
NC(=O)CC=[NH+]CC(=O)O	N	9.777

COC(Cl)NC(=O)c1ccccc1

ion formed	atom	proton affinity (eV)
COC(Cl)NC(=[OH+])c1ccccc1	O	9.298

C#CC(F)(F)C1c2c(cccc2[Si](C)(C)C)NC1(S)C=NO

ion formed	atom	proton affinity (eV)
C#CC(F)(F)C1c2c(cccc2[Si](C)(C)C)[NH2+]C1(S)C=NO	N	9.645
C#CC(F)(F)C1c2c(cccc2[Si](C)(C)C)NC1(S)C=[NH+]O	N	9.133